Bond lengths and angles (computed, isolated molecules, atoms numbered as in the SMILES, hydrogens last)

O=CCc1ncsc1C#Cn1ncc(Nc2nnon2)n1

bond	length (Å)
O1=C2	1.205
C2-C3	1.514
C3-C4	1.492
C4:N5	1.370
N5:C6	1.304
C6:S7	1.712
S7:C8	1.724
C8-C9	1.411
C9#C10	1.206
C10-N11	1.348
N11:N12	1.335
N12:C13	1.324
C13:C14	1.412
C14-N15	1.380
N15-C16	1.354
C16:N17	1.382
N17:N18	1.257
N18:O19	1.370
O19:N20	1.376
C14:N21	1.320
C8:C4	1.376
N21:N11	1.346
N20:C16	1.302

angle	value (degrees)
O1-C2-C3	123.4
C2-C3-C4	111.2
C3-C4-N5	119.5
C3-C4-C8	125.4
N5-C4-C8	115.1
C4-N5-C6	110.5
N5-C6-S7	115.8
C6-S7-C8	89.1
S7-C8-C9	122.5
S7-C8-C4	109.6
C9-C8-C4	127.9
C8-C9-C10	179.7
C9-C10-N11	179.0
C10-N11-N12	122.6

COC/C=C/OCCCO

bond	length (Å)
C1-O2	1.410
O2-C3	1.417
C3-C4	1.496
C4=C5	1.335
C5-O6	1.356
O6-C7	1.427
C7-C8	1.512
C8-C9	1.521
C9-O10	1.415

angle	value (degrees)
C1-O2-C3	112.4
O2-C3-C4	113.1
C3-C4-C5	120.9
C4-C5-O6	127.9
C5-O6-C7	116.2
O6-C7-C8	108.6
C7-C8-C9	113.4
C8-C9-O10	113.0

NN[C@H]1C[C@H]2CCN[C@H](/C=N/c3ccccc3)NC[C@@H]2S1

bond	length (Å)
N1-N2	1.421
N2-C3	1.447
C3-C4	1.522
C4-C5	1.547
C5-C6	1.533
C6-C7	1.529
C7-N8	1.462
N8-C9	1.455
C9-C10	1.511
C10=N11	1.269
N11-C12	1.414
C12:C13	1.394
C13:C14	1.388
C14:C15	1.392
C15:C16	1.390
C16:C17	1.390
C9-N18	1.439
N18-C19	1.448
C19-C20	1.528
C20-S21	1.823
S21-C3	1.835
C20-C5	1.545
C17:C12	1.395

angle	value (degrees)
N1-N2-C3	115.1
N2-C3-C4	111.0
N2-C3-S21	115.3
C4-C3-S21	103.6
C3-C4-C5	110.2
C4-C5-C6	111.6
C4-C5-C20	108.8
C6-C5-C20	112.7
C5-C6-C7	117.5
C6-C7-N8	115.6
C7-N8-C9	116.5
N8-C9-C10	108.7
N8-C9-N18	115.0
C10-C9-N18	109.2

c1nn[nH]c1CCC[C@H]1CCC[C@H]2CCCC[C@@H]2C1

bond	length (Å)
C1:N2	1.363
N2:N3	1.300
N3:N4	1.345
N4:C5	1.354
C5-C6	1.491
C6-C7	1.533
C7-C8	1.523
C8-C9	1.532
C9-C10	1.545
C10-C11	1.527
C11-C12	1.530
C12-C13	1.527
C13-C14	1.529
C14-C15	1.523
C15-C16	1.523
C16-C17	1.524
C17-C18	1.531
C18-C19	1.533
C5:C1	1.373
C19-C9	1.538
C18-C13	1.532

angle	value (degrees)
N2-C1-C5	109.4
C1-N2-N3	108.8
N2-N3-N4	106.9
N3-N4-C5	112.1
N4-C5-C6	123.5
N4-C5-C1	102.8
C6-C5-C1	133.6
C5-C6-C7	112.0
C6-C7-C8	112.3
C7-C8-C9	114.7
C8-C9-C10	110.4
C8-C9-C19	112.5
C10-C9-C19	114.4
C9-C10-C11	117.3

c1nn[nH]c1CCC[C@H]1CCC[C@@H]2CCCC[C@H]2C1

bond	length (Å)
C1:N2	1.362
N2:N3	1.300
N3:N4	1.344
N4:C5	1.353
C5-C6	1.491
C6-C7	1.534
C7-C8	1.526
C8-C9	1.531
C9-C10	1.532
C10-C11	1.529
C11-C12	1.530
C12-C13	1.529
C13-C14	1.529
C14-C15	1.523
C15-C16	1.523
C16-C17	1.524
C17-C18	1.529
C18-C19	1.530
C5:C1	1.374
C19-C9	1.533
C18-C13	1.532

angle	value (degrees)
N2-C1-C5	109.3
C1-N2-N3	108.9
N2-N3-N4	106.8
N3-N4-C5	112.2
N4-C5-C6	124.1
N4-C5-C1	102.7
C6-C5-C1	133.1
C5-C6-C7	113.1
C6-C7-C8	113.9
C7-C8-C9	115.4
C8-C9-C10	110.6
C8-C9-C19	110.2
C10-C9-C19	113.9
C9-C10-C11	115.9

C=CO[C@H](/C=C/[SiH3])c1ccc(Cl)cc1

bond	length (Å)
C1=C2	1.332
C2-O3	1.358
O3-C4	1.415
C4-C5	1.505
C5=C6	1.337
C6-Si7	1.852
C4-C8	1.515
C8:C9	1.390
C9:C10	1.391
C10:C11	1.387
C11-Cl12	1.731
C11:C13	1.390
C13:C14	1.388
C14:C8	1.393

angle	value (degrees)
C1-C2-O3	128.3
C2-O3-C4	117.1
O3-C4-C5	108.2
O3-C4-C8	112.3
C5-C4-C8	109.5
C4-C5-C6	125.6
C5-C6-Si7	121.9
C4-C8-C9	120.5
C4-C8-C14	120.1
C9-C8-C14	119.3
C8-C9-C10	120.8
C9-C10-C11	118.9
C10-C11-Cl12	119.4
C10-C11-C13	121.2